**Computed conformers of NS(=O)(=O)[C@H]1[C@@H]2CCCC[C@]2(NO)N1C(=O)COC(F)(F)F (gas phase, atoms numbered as in the SMILES, hydrogens last, ±0.004 eV)**

conformer: shape, ΔE (eV)
1: H23-N1-S2-O3 86°; N1-S2-C5-C6 171°; C10-C11-N12-O13 -69°; C11-N12-O13-H36 130°; C11-N14-C15-O16 165°; hydrogen bond N1-H···O16 2.07 Å; hydrogen bond N12-H···O3 2.16 Å, 0.000
2: H23-N1-S2-O3 -110°; N1-S2-C5-C6 -164°; C10-C11-N12-O13 -57°; C11-N12-O13-H36 -43°; C11-N14-C15-O16 15°; hydrogen bond O13-H···O16 1.91 Å, 0.048
3: H23-N1-S2-O3 -140°; N1-S2-C5-C6 -175°; C10-C11-N12-O13 -55°; C11-N12-O13-H36 -49°; C11-N14-C15-O16 6°; hydrogen bond O13-H···O16 1.89 Å, 0.157
4: H23-N1-S2-O3 169°; N1-S2-C5-C6 177°; C10-C11-N12-O13 -37°; C11-N12-O13-H36 -113°; C11-N14-C15-O16 -156°; hydrogen bond N1-H···O16 2.09 Å; hydrogen bond O13-H···O18 2.08 Å, 0.165
5: H23-N1-S2-O3 -131°; N1-S2-C5-C6 70°; C10-C11-N12-O13 -56°; C11-N12-O13-H36 -44°; C11-N14-C15-O16 12°; hydrogen bond O13-H···O16 1.94 Å, 0.166